# Conformers, computed (gas phase, atoms numbered as in the SMILES, hydrogens last, ±0.4 kJ/mol)

## O=S(=O)(c1ccoc1)[C@H]1C[C@H](C(F)F)C1

conformer: shape | relative energy (kJ/mol)
1: O1-S2-C4-C5 -37°; O1-S2-C9-C10 -174°; C10-C11-C12-F13 65° | 0.00
2: O1-S2-C4-C5 -36°; O1-S2-C9-C10 -174°; C10-C11-C12-F13 -51° | 1.13
3: O1-S2-C4-C5 -160°; O1-S2-C9-C10 77°; C10-C11-C12-F13 -52° | 1.35
4: O1-S2-C4-C5 34°; O1-S2-C9-C10 72°; C10-C11-C12-F13 -170° | 4.11
5: O1-S2-C4-C5 161°; O1-S2-C9-C10 61°; C10-C11-C12-F13 -53° | 5.36

## O=S(=O)(c1ccoc1)c1nnco1

1: O1-S2-C4-C5 31°; O1-S2-C9-N10 -117° | 0.00
2: O1-S2-C4-C5 -173°; O1-S2-C9-N10 -176° | 2.92

## O=S(=O)(c1ccsc1)c1ccccn1

1: O1-S2-C4-C5 167°; O1-S2-C9-C10 -11° | 0.00
2: O1-S2-C4-C5 28°; O1-S2-C9-C10 10° | 0.56

## O=S(=O)(c1ccsn1)[C@@H]1C[C@@H]2NCC[C@H]3C[C@]32C1

1: O1-S2-C4-C5 -17°; O1-S2-C9-C10 65° | 0.00
2: O1-S2-C4-C5 22°; O1-S2-C9-C10 47° | 3.70
3: O1-S2-C4-C5 107°; O1-S2-C9-C10 -67° | 4.44